Isomers (computed, gas phase, 298.15 K)

C12H11N7O (±0.9 kcal/mol):

isomer	enthalpy above the lowest of these (kcal/mol)
CNc1[nH]nc2cc(NC(=O)c3ccncn3)cnc12	0.0
O=C(Nc1[nH]nc2c1CC2)Nc1cccc2n[nH]nc12	42.2
NNc1cn(CC(=O)c2cccc3nncnc23)cn1	46.0
C[C@H](NNC#Cn1ncnn1)c1cncc2occc12	112.0

C7H7BrS (±0.19 kcal/mol):

isomer	enthalpy above the lowest of these (kcal/mol)
Br[C@H]1C[C@@H]1c1cccs1	0.0
Br[C@H]1C[C@H]1c1cccs1	1.1

C6H9ClO4S (±0.2 kcal/mol):

isomer	enthalpy above the lowest of these (kcal/mol)
CS(=O)(=O)COC(=O)/C=C/CCl	0.0
CS(=O)(=O)COC(=O)/C=C\CCl	1.3

C8H5FO3 (±0.5 kcal/mol):

isomer	enthalpy above the lowest of these (kcal/mol)
O=C(O)C(=O)c1ccc(F)cc1	0.0
O=C(O)C(=O)c1cccc(F)c1	1.2
O=C(F)C(=O)Oc1ccccc1	7.3
C#Cc1cc(OC(C)=O)c(F)o1	68.1

C7H10OSSi (±0.5 kcal/mol):

isomer	enthalpy above the lowest of these (kcal/mol)
O=C[C@H]([SiH3])Cc1cccs1	0.0
O=C[C@H](C[SiH3])c1cccs1	0.7

C9H11NO2 (±0.5 kcal/mol):

isomer	enthalpy above the lowest of these (kcal/mol)
OCC[C@H]1O[C@@H]1c1ccncc1	0.0
COc1ccc([C@H]2O[C@H]2N)cc1	0.5
COc1ccc([C@H]2N[C@H]2O)cc1	3.0
OC[C@H]1N[C@@H]1Oc1ccccc1	3.3
CC(=O)C[C@H]1N[C@@H]1c1ccco1	7.0
CO[C@H]1N[C@@H]1Oc1ccccc1	12.7